Reaction enthalpies from bond strengths, computed (gas phase, 298.15 K, bond dissociation enthalpies in kJ/mol, ±2 kJ/mol):

CN(C)CCC=O + CCl → CN(C)C + O=CCCCl: ΔH -0.1 kJ/mol
  broken: N-C in CN(C)CCC=O 331.1, C-Cl in CCl 349.7
  formed: N-C in CN(C)C 329.9, C-Cl in O=CCCCl 351.0